## Bonds broken and formed, calculated (gas phase, 298.15 K, bond dissociation enthalpies in kcal/mol, from a machine-learned potential, ±0.5 kcal/mol)

CC(=O)NN1CCC(c2ccccc2)CC1=O + CCl -> Cc1ccccc1 + CC(=O)NN1CCC(Cl)CC1=O
Broken: C-C in CC(=O)NN1CCC(c2ccccc2)CC1=O 102.2, C-Cl in CCl 83.6
Formed: C-C in Cc1ccccc1 103.0, C-Cl in CC(=O)NN1CCC(Cl)CC1=O 85.0
ΔH = 185.8 - 188.0 = -2.2 kcal/mol

N#Cc1ncccc1N + S -> NS + N#Cc1ccccn1
Broken: N-C in N#Cc1ncccc1N 108.5, S-H in S 90.9
Formed: N-S in NS 66.6, C-H in N#Cc1ccccn1 114.6
ΔH = 199.4 - 181.2 = 18.2 kcal/mol

CCCOC(=O)C(N)CO + N -> CN + CCOC(=O)C(N)CO
Broken: C-C in CCCOC(=O)C(N)CO 90.8, N-H in N 107.2
Formed: C-N in CN 84.2, C-H in CCOC(=O)C(N)CO 102.9
ΔH = 198.0 - 187.1 = 10.9 kcal/mol

Cc1cnnc(S)n1 + [H][H] -> S + Cc1cnncn1
Broken: S-C in Cc1cnnc(S)n1 87.8, H-H in [H][H] 104.1
Formed: S-H in S 90.9, C-H in Cc1cnncn1 109.8
ΔH = 191.9 - 200.7 = -8.8 kcal/mol